## Conformers (calculated, gas phase, atoms numbered as in the SMILES, hydrogens last, from a machine-learned potential, ±0.1 kcal/mol)

### CC(=O)N/C=C(/C1CC1)[Si](C)(C)C

| conformer | shape | energy above the lowest (kcal/mol) |
| --- | --- | --- |
| 1 | C1-C2-N4-C5 178°; C2-N4-C5-C6 179°; C5-C6-C7-C8 31°; C5-C6-Si10-C11 132° | 0.00 |
| 2 | C1-C2-N4-C5 -180°; C2-N4-C5-C6 177°; C5-C6-C7-C8 29°; C5-C6-Si10-C11 8° | 0.14 |
| 3 | C1-C2-N4-C5 0°; C2-N4-C5-C6 -176°; C5-C6-C7-C8 -104°; C5-C6-Si10-C11 -21° | 1.41 |
| 4 | C1-C2-N4-C5 0°; C2-N4-C5-C6 -180°; C5-C6-C7-C8 102°; C5-C6-Si10-C11 58° | 1.82 |

### CC(=O)N/C=C(\C1CCC1)C1CC1

| conformer | shape | energy above the lowest (kcal/mol) |
| --- | --- | --- |
| 1 | C1-C2-N4-C5 179°; C2-N4-C5-C6 -179°; C5-C6-C7-C8 -77°; C5-C6-C11-C12 95° | 0.00 |
| 2 | C1-C2-N4-C5 -2°; C2-N4-C5-C6 179°; C5-C6-C7-C8 -175°; C5-C6-C11-C12 -24° | 1.22 |
| 3 | C1-C2-N4-C5 -179°; C2-N4-C5-C6 -179°; C5-C6-C7-C8 -172°; C5-C6-C11-C12 24° | 1.23 |
| 4 | C1-C2-N4-C5 179°; C2-N4-C5-C6 -176°; C5-C6-C7-C8 21°; C5-C6-C11-C12 152° | 1.85 |
| 5 | C1-C2-N4-C5 -177°; C2-N4-C5-C6 -179°; C5-C6-C7-C8 56°; C5-C6-C11-C12 -30° | 1.93 |

### CC(=O)N/C=C(/CF)C1CC1

| conformer | shape | energy above the lowest (kcal/mol) |
| --- | --- | --- |
| 1 | C1-C2-N4-C5 -178°; C2-N4-C5-C6 -179°; C5-C6-C7-F8 108°; C5-C6-C9-C10 -62° | 0.00 |
| 2 | C1-C2-N4-C5 -1°; C2-N4-C5-C6 -179°; C5-C6-C7-F8 111°; C5-C6-C9-C10 126° | 1.53 |
| 3 | C1-C2-N4-C5 -178°; C2-N4-C5-C6 179°; C5-C6-C7-F8 1°; C5-C6-C9-C10 -55° | 1.67 |
| 4 | C1-C2-N4-C5 178°; C2-N4-C5-C6 -179°; C5-C6-C7-F8 0°; C5-C6-C9-C10 123° | 1.67 |
| 5 | C1-C2-N4-C5 -178°; C2-N4-C5-C6 -179°; C5-C6-C7-F8 119°; C5-C6-C9-C10 38° | 3.47 |

### CC(=O)N/C=C(/OC(F)(F)F)C1CC1

| conformer | shape | energy above the lowest (kcal/mol) |
| --- | --- | --- |
| 1 | C1-C2-N4-C5 178°; C2-N4-C5-C6 179°; C5-C6-O7-C8 -98°; C6-O7-C8-F9 -56°; C5-C6-C12-C13 -54° | 0.00 |
| 2 | C1-C2-N4-C5 -178°; C2-N4-C5-C6 -179°; C5-C6-O7-C8 -71°; C6-O7-C8-F9 -50°; C5-C6-C12-C13 126° | 1.14 |
| 3 | C1-C2-N4-C5 -179°; C2-N4-C5-C6 -179°; C5-C6-O7-C8 71°; C6-O7-C8-F9 170°; C5-C6-C12-C13 -127° | 1.14 |
| 4 | C1-C2-N4-C5 -1°; C2-N4-C5-C6 -177°; C5-C6-O7-C8 95°; C6-O7-C8-F9 54°; C5-C6-C12-C13 121° | 1.22 |
| 5 | C1-C2-N4-C5 1°; C2-N4-C5-C6 -173°; C5-C6-O7-C8 -118°; C6-O7-C8-F9 43°; C5-C6-C12-C13 109° | 2.65 |

### CC(=O)N/C=C(\OC(F)(F)F)C1CC1

| conformer | shape | energy above the lowest (kcal/mol) |
| --- | --- | --- |
| 1 | C1-C2-N4-C5 179°; C2-N4-C5-C6 -178°; C5-C6-O7-C8 126°; C6-O7-C8-F9 75°; C5-C6-C12-C13 -92° | 0.00 |
| 2 | C1-C2-N4-C5 179°; C2-N4-C5-C6 -179°; C5-C6-O7-C8 -101°; C6-O7-C8-F9 63°; C5-C6-C12-C13 -99° | 0.30 |
| 3 | C1-C2-N4-C5 -179°; C2-N4-C5-C6 -179°; C5-C6-O7-C8 -103°; C6-O7-C8-F9 -179°; C5-C6-C12-C13 -31° | 0.35 |
| 4 | C1-C2-N4-C5 -179°; C2-N4-C5-C6 178°; C5-C6-O7-C8 132°; C6-O7-C8-F9 -46°; C5-C6-C12-C13 32° | 0.42 |
| 5 | C1-C2-N4-C5 0°; C2-N4-C5-C6 -180°; C5-C6-O7-C8 -130°; C6-O7-C8-F9 -75°; C5-C6-C12-C13 -104° | 2.87 |

### CC(=O)O/C(=C/CC(=O)O)C1CC1

| conformer | shape | energy above the lowest (kcal/mol) |
| --- | --- | --- |
| 1 | C1-C2-O4-C5 174°; C2-O4-C5-C6 122°; C5-C6-C7-C8 -120°; C6-C7-C8-O9 1°; C7-C8-O10-H20 180° | 0.00 |
| 2 | C1-C2-O4-C5 -174°; C2-O4-C5-C6 -122°; C5-C6-C7-C8 112°; C6-C7-C8-O9 -107°; C7-C8-O10-H20 -177° | 0.02 |
| 3 | C1-C2-O4-C5 -175°; C2-O4-C5-C6 -122°; C5-C6-C7-C8 126°; C6-C7-C8-O9 1°; C7-C8-O10-H20 -180° | 0.03 |
| 4 | C1-C2-O4-C5 -176°; C2-O4-C5-C6 -122°; C5-C6-C7-C8 -138°; C6-C7-C8-O9 -11°; C7-C8-O10-H20 179° | 0.41 |